Proton affinities, calculated (isolated molecules, 298.15 K, ±1.9 kJ/mol):

O=Cc1nc(S)c[nH]1:

ion formed,atom,proton affinity (kJ/mol)
O=Cc1[nH]cc(S)[nH+]1,N,892
[OH+]=Cc1nc(S)c[nH]1,O,844
O=Cc1nc([SH2+])c[nH]1,S,778

O=Cc1ncc[nH]1:

ion formed,atom,proton affinity (kJ/mol)
O=Cc1[nH]cc[nH+]1,N,900
[OH+]=Cc1ncc[nH]1,O,834

OCc1c[nH]c(S)n1:

ion formed,atom,proton affinity (kJ/mol)
OCc1c[nH]c(S)[nH+]1,N,956
OCc1c[nH]c([SH2+])n1,S,763